Calculated isomers (gas phase, 298.15 K)

C8H16N2 (±0.2 kcal/mol):

isomer: relative enthalpy (kcal/mol)
C1CC[C@H]2NCC[C@H]2NC1: 0.0
C1CC[C@H]2NCC[C@@H]2NC1: 2.0

C14H23N7O2 (±0.3 kcal/mol):

COC[C@H]1CCCC[C@@](C(N)=O)([C@H](C)c2nnn[nH]2)[C@H](C#N)N1: 0.0
COC[C@H]1CCCC[C@](C(N)=O)([C@H](C)c2nnn[nH]2)[C@H](C#N)N1: 2.5
COC[C@H]1CCCC[C@](C(N)=O)([C@@H](C)c2nnn[nH]2)[C@@H](C#N)N1: 2.9
COC[C@H]1CCCC[C@](C(N)=O)([C@H](C)c2nnn[nH]2)[C@@H](C#N)N1: 3.5

C14H22FN3O4 (±0.3 kcal/mol):

NC[C@H]1[C@H](CCO)N1C(=O)[C@H]1[C@H](O)CC[C@H]2[C@H](C(N)=O)[C@]21F: 0.0
NC[C@H]1[C@@H](CCO)N1C(=O)[C@H]1[C@H](O)CC[C@H]2[C@H](C(N)=O)[C@]21F: 2.7
NC[C@H]1[C@H](CCO)N1C(=O)[C@@H]1[C@H](O)CC[C@H]2[C@H](C(N)=O)[C@]21F: 2.8
NC[C@H]1[C@H](CCO)N1C(=O)[C@@H]1[C@H](O)CC[C@H]2[C@H](C(N)=O)[C@@]21F: 30.5

C9H12F3P (±0.2 kcal/mol):

CP(C)[C@@H]1C=C[C@H](C(F)(F)F)C=C1: 0.0
CP(C)[C@@H]1C=C[C@@H](C(F)(F)F)C=C1: 0.2

C11H16N4O4S (±0.3 kcal/mol):

C[C@H](c1snnc1[N+](=O)[O-])[C@H]1N[C@@H]2OCCCC[C@@H]2O1: 0.0
C[C@H](c1snnc1[N+](=O)[O-])[C@@H]1N[C@H]2OCCCC[C@H]2O1: 0.2
C[C@H](c1snnc1[N+](=O)[O-])[C@H]1N[C@@H]2OCCCC[C@H]2O1: 2.6
C[C@H](c1snnc1[N+](=O)[O-])[C@H]1N[C@H]2OCCCC[C@@H]2O1: 5.0

C8H10FNO2Si (±0.6 kcal/mol):

NC(=O)[SiH2]OCc1ccc(F)cc1: 0.0
O=C(O)[C@H](N[SiH3])c1ccc(F)cc1: 8.3
O=[N+]([O-])c1ccc([SiH2]CCF)cc1: 87.0
O=[N+]([O-])c1ccc([C@H](F)C[SiH3])cc1: 90.7
O=[N+]([O-])c1ccc(C[C@H](F)[SiH3])cc1: 96.7

C10H19BrClN2P (±0.2 kcal/mol):

CP(C)N([C@H]1CC[C@H]1CN)[C@]1(Cl)C[C@@H]1Br: 0.0
CP(C)N([C@H]1CC[C@H]1CN)[C@@]1(Cl)C[C@H]1Br: 0.8
CP(C)N([C@H]1CC[C@H]1CN)[C@]1(Cl)C[C@H]1Br: 1.5
CP(C)N([C@H]1CC[C@H]1CN)[C@@]1(Cl)C[C@@H]1Br: 2.2

C11H11NO5 (±0.3 kcal/mol):

COc1ccc(CC(=O)O/N=C/C(=O)O)cc1: 0.0
COc1ccc(CC(=O)O/N=C\C(=O)O)cc1: 2.6